Geometry, calculated (isolated molecules, Å, at the energy minimum):

N#C[C@H]1C=CCC[C@H]1CO, C8H11NO

21
C8H11NO
C 0.1431 1.0284 -0.5847
H 1.0889 -2.2732 -1.0713
N -1.8790 0.9787 -2.2615
C 0.5450 -0.4033 -0.1934
C -0.4811 1.2955 1.8192
O 1.7072 -0.6708 -2.2425
H 0.3650 -0.4508 2.6848
H -1.4692 -0.9406 0.3007
H 0.9790 1.4928 -1.1086
H -0.2074 -1.4179 -1.9294
H -0.2438 2.9204 0.5124
H -0.6967 1.9461 2.6577
C -0.9838 1.0167 -1.5296
H 1.5062 -0.3151 0.3214
H -1.3806 -0.4389 2.6607
C -0.2144 1.8459 0.6347
C -0.4828 -0.9798 0.7707
H 1.7249 -1.1317 -3.0817
C 0.7428 -1.2898 -1.4026
H -0.2636 -2.0292 0.9730
C -0.4996 -0.1833 2.0700

Rotational constants (GHz): 1.820, 1.163, 0.900

N#C[C@H]1C=CCC[C@@H]1CO, C8H11NO

21
C8H11NO
H -1.8933 -1.1687 2.7105
H -0.0942 1.4909 0.2693
N -3.0443 1.0866 -1.3895
C -0.2120 0.4240 0.4832
H 2.4128 1.1495 -0.4591
C -0.8713 -0.2339 -0.7401
C 1.3888 -0.1452 -1.7992
C -2.0898 0.4948 -1.1125
O -1.2521 -1.0799 2.0048
H -1.1858 -1.2417 -0.4544
C 2.0793 0.1077 -0.4921
C 0.0717 -0.3098 -1.9180
H 1.6036 0.1918 1.6147
H -0.3704 -0.5048 -2.8861
C 1.1675 -0.1914 0.6908
H 2.9838 -0.4998 -0.4352
C -1.0891 0.3029 1.7133
H -0.6053 0.8179 2.5483
H -2.0573 0.7762 1.5294
H 2.0011 -0.1972 -2.6907
H 1.0563 -1.2700 0.8127

Rotational constants (GHz): 1.592, 1.312, 0.812